Conformers, computed (isolated molecules, atoms numbered as in the SMILES, hydrogens last, ±0.4 kJ/mol)

CC[C@H](C(=O)O)c1ccc(N)cc1:

conformer: shape | ΔE (kJ/mol)
- 1: C1-C2-C3-C4 -65°; C2-C3-C4-O5 -36°; C3-C4-O6-H20 177°; C2-C3-C7-C8 -117°; C9-C10-N11-H23 -27° | 0.0
- 2: C1-C2-C3-C4 -178°; C2-C3-C4-O5 -33°; C3-C4-O6-H20 177°; C2-C3-C7-C8 -114°; C9-C10-N11-H23 -27° | 0.2
- 3: C1-C2-C3-C4 -177°; C2-C3-C4-O5 -33°; C3-C4-O6-H20 177°; C2-C3-C7-C8 -118°; C9-C10-N11-H23 26° | 0.4
- 4: C1-C2-C3-C4 -59°; C2-C3-C4-O5 131°; C3-C4-O6-H20 -178°; C2-C3-C7-C8 -126°; C9-C10-N11-H23 -156° | 4.2
- 5: C1-C2-C3-C4 -171°; C2-C3-C4-O5 132°; C3-C4-O6-H20 -178°; C2-C3-C7-C8 57°; C9-C10-N11-H23 156° | 4.2

COc1ccc([C@H]2O[C@@H]2C(F)(F)F)cc1:

- 1: C1-O2-C3-C4 0°; C5-C6-C7-O8 158°; O8-C9-C10-F11 -166° | 0.0
- 2: C1-O2-C3-C4 0°; C5-C6-C7-O8 -20°; O8-C9-C10-F11 -46° | 0.2

CS(=O)(=O)[SiH2]OCC1CC1:

- 1: C1-S2-Si5-O6 60°; S2-Si5-O6-C7 68°; Si5-O6-C7-C8 -135°; O6-C7-C8-C9 156° | 0.0
- 2: C1-S2-Si5-O6 -57°; S2-Si5-O6-C7 -74°; Si5-O6-C7-C8 98°; O6-C7-C8-C9 145° | 2.4
- 3: C1-S2-Si5-O6 -65°; S2-Si5-O6-C7 -67°; Si5-O6-C7-C8 -158°; O6-C7-C8-C9 -81° | 5.2
- 4: C1-S2-Si5-O6 63°; S2-Si5-O6-C7 67°; Si5-O6-C7-C8 144°; O6-C7-C8-C9 -85° | 5.7

NC(=O)[C@H]1CC[C@H](CCC[C@H]2CCCc3cnnnc3C2)CN1:

- 1: H24-N1-C2-O3 -1°; N1-C2-C4-C5 -154°; C6-C7-C8-C9 59°; C7-C8-C9-C10 56°; C8-C9-C10-C11 53°; C2 on C4 axial; C8 on C7 axial | 0.0
- 2: H24-N1-C2-O3 174°; N1-C2-C4-C5 -147°; C6-C7-C8-C9 61°; C7-C8-C9-C10 -95°; C8-C9-C10-C11 -65°; C2 on C4 equatorial; C8 on C7 equatorial | 4.7
- 3: H24-N1-C2-O3 174°; N1-C2-C4-C5 -148°; C6-C7-C8-C9 67°; C7-C8-C9-C10 -169°; C8-C9-C10-C11 -81°; C2 on C4 equatorial; C8 on C7 equatorial | 10.6
- 4: H24-N1-C2-O3 6°; N1-C2-C4-C5 -148°; C6-C7-C8-C9 173°; C7-C8-C9-C10 -179°; C8-C9-C10-C11 61°; C2 on C4 equatorial; C8 on C7 equatorial | 11.2
- 5: H24-N1-C2-O3 7°; N1-C2-C4-C5 -148°; C6-C7-C8-C9 -68°; C7-C8-C9-C10 164°; C8-C9-C10-C11 66°; C2 on C4 equatorial; C8 on C7 equatorial | 11.5

NC(=O)[C@H]1CC[C@H](CCC[C@@H]2CCCc3cnnnc3C2)CN1:

- 1: H24-N1-C2-O3 -7°; N1-C2-C4-C5 -151°; C6-C7-C8-C9 170°; C7-C8-C9-C10 -87°; C8-C9-C10-C11 59°; C2 on C4 equatorial; C8 on C7 equatorial | 0.0
- 2: H24-N1-C2-O3 174°; N1-C2-C4-C5 -147°; C6-C7-C8-C9 61°; C7-C8-C9-C10 175°; C8-C9-C10-C11 176°; C2 on C4 equatorial; C8 on C7 equatorial | 9.8
- 3: H24-N1-C2-O3 7°; N1-C2-C4-C5 -147°; C6-C7-C8-C9 69°; C7-C8-C9-C10 74°; C8-C9-C10-C11 -169°; C2 on C4 equatorial; C8 on C7 equatorial | 13.7
- 4: H24-N1-C2-O3 -7°; N1-C2-C4-C5 98°; C6-C7-C8-C9 61°; C7-C8-C9-C10 174°; C8-C9-C10-C11 -179°; C2 on C4 equatorial; C8 on C7 equatorial | 19.6
- 5: H24-N1-C2-O3 -7°; N1-C2-C4-C5 96°; C6-C7-C8-C9 65°; C7-C8-C9-C10 -179°; C8-C9-C10-C11 -57°; C2 on C4 equatorial; C8 on C7 equatorial | 19.7

NC(=O)[C@H]1CC[C@@H](CCC[C@H]2CCCc3cnnnc3C2)CN1:

- 1: H24-N1-C2-O3 -176°; N1-C2-C4-C5 -156°; C6-C7-C8-C9 -56°; C7-C8-C9-C10 -56°; C8-C9-C10-C11 -172°; C2 on C4 axial; C8 on C7 equatorial | 0.0
- 2: H24-N1-C2-O3 -178°; N1-C2-C4-C5 -155°; C6-C7-C8-C9 -61°; C7-C8-C9-C10 -174°; C8-C9-C10-C11 -173°; C2 on C4 axial; C8 on C7 equatorial | 0.0
- 3: H24-N1-C2-O3 -178°; N1-C2-C4-C5 -156°; C6-C7-C8-C9 -68°; C7-C8-C9-C10 -180°; C8-C9-C10-C11 178°; C2 on C4 axial; C8 on C7 equatorial | 2.4
- 4: H24-N1-C2-O3 -178°; N1-C2-C4-C5 -156°; C6-C7-C8-C9 58°; C7-C8-C9-C10 -180°; C8-C9-C10-C11 -58°; C2 on C4 axial; C8 on C7 equatorial | 5.3
- 5: H24-N1-C2-O3 -174°; N1-C2-C4-C5 61°; C6-C7-C8-C9 -178°; C7-C8-C9-C10 177°; C8-C9-C10-C11 54°; hydrogen bond N23-H···O3 2.12 Å | 12.0